Reaction enthalpies from bond strengths (computed, gas phase, 298.15 K, bond dissociation enthalpies in kJ/mol, ±3 kJ/mol)

CC(=O)Nc1ccc2cc(N)oc2c1 + hydrogen bromide (Br) → CC(=O)Br + Nc1ccc2cc(N)oc2c1: ΔH 47 kJ/mol
  broken: C-N in CC(=O)Nc1ccc2cc(N)oc2c1 333, Br-H in hydrogen bromide (Br) 365
  formed: C-Br in CC(=O)Br 290, N-H in Nc1ccc2cc(N)oc2c1 361

CC(=O)Nc1ccc2cc(NC(C)=O)oc2c1 + hydrogen sulfide (S) → CC(=O)S + CC(=O)Nc1cc2ccc(N)cc2o1: ΔH 41 kJ/mol
  broken: C-N in CC(=O)Nc1ccc2cc(NC(C)=O)oc2c1 336, S-H in hydrogen sulfide (S) 380
  formed: C-S in CC(=O)S 310, N-H in CC(=O)Nc1cc2ccc(N)cc2o1 365

CC(=O)Nc1ccc2ccoc2c1 + hydrogen fluoride (F) → fluoromethane (CF) + O=CNc1ccc2ccoc2c1: ΔH 84 kJ/mol
  broken: C-C in CC(=O)Nc1ccc2ccoc2c1 368, F-H in hydrogen fluoride (F) 570
  formed: C-F in fluoromethane (CF) 461, C-H in O=CNc1ccc2ccoc2c1 393

CC(=O)Oc1cc2ccc(C#N)cc2o1 + chloromethane (CCl) → methane (C) + CC(=O)Oc1cc2c(Cl)cc(C#N)cc2o1: ΔH -17 kJ/mol
  broken: H-C in CC(=O)Oc1cc2ccc(C#N)cc2o1 478, C-Cl in chloromethane (CCl) 350
  formed: H-C in methane (C) 438, C-Cl in CC(=O)Oc1cc2c(Cl)cc(C#N)cc2o1 407